**Reaction enthalpies from bond strengths (calculated, isolated molecules, 298.15 K, bond dissociation enthalpies in kJ/mol, ±2 kJ/mol)**

CON1CCN(S)CC1 + ClCl → SN1CCN(OCCl)CC1 + Cl; broken C-H in CON1CCN(S)CC1 415.0, Cl-Cl in ClCl 242.0; formed C-Cl in SN1CCN(OCCl)CC1 351.0, H-Cl in Cl 431.1; ΔH 657.0 - 782.1 = -125.1 kJ/mol

CON1CCN(SC)CC1 + N → CN + CSN1CCN(O)CC1; broken C-O in CON1CCN(SC)CC1 228.3, N-H in N 448.6; formed C-N in CN 352.4, O-H in CSN1CCN(O)CC1 314.7; ΔH 676.9 - 667.1 = 9.8 kJ/mol

CS(=O)(=O)N1CCN(C(F)(F)F)CC1 + Cl → CS(=O)(=O)N1CCN(Cl)CC1 + FC(F)F; broken N-C in CS(=O)(=O)N1CCN(C(F)(F)F)CC1 407.3, Cl-H in Cl 431.1; formed N-Cl in CS(=O)(=O)N1CCN(Cl)CC1 247.9, C-H in FC(F)F 446.1; ΔH 838.4 - 694.0 = 144.4 kJ/mol